Bonds broken and formed, calculated (gas phase, 298.15 K, bond dissociation enthalpies in kJ/mol, ±2 kJ/mol)

CCC1CCCC(NC(C)=O)C1 + N (ammonia) → CCN (ethylamine) + CC(=O)NC1CCCCC1 (acetamidocyclohexane); broken C-C in CCC1CCCC(NC(C)=O)C1 368.0, N-H in N (ammonia) 448.6; formed C-N in CCN (ethylamine) 356.1, C-H in CC(=O)NC1CCCCC1 (acetamidocyclohexane) 414.8; ΔH 816.6 - 770.9 = 45.7 kJ/mol